# Conformers of C=Cc1cnc(C(C)=O)cn1, computed (gas phase, atoms numbered as in the SMILES, hydrogens last, machine-learned potential, ±0.1 kcal/mol)

conformer	shape	ΔE (kcal/mol)
1	C1-C2-C3-C4 179°; N5-C6-C7-C8 1°	0.00
2	C1-C2-C3-C4 -10°; N5-C6-C7-C8 0°	0.96
3	C1-C2-C3-C4 180°; N5-C6-C7-C8 179°	4.97
4	C1-C2-C3-C4 -10°; N5-C6-C7-C8 -180°	5.73